## Computed isomers (gas phase, 298.15 K)

### C19H32N2OS2 (±0.3 kcal/mol)

| isomer | relative enthalpy (kcal/mol) |
| --- | --- |
| O=C(N[C@@H]1CC[C@@H]2CSCC[C@H]2C1)[C@H]1C[C@@H]2CCCS[C@@H]2CCN1 | 14.7 |
| O=C(N[C@@H]1CC[C@H]2CSCC[C@H]2C1)[C@@H]1C[C@@H]2CCCS[C@@H]2CCN1 | 5.5 |
| O=C(N[C@@H]1CC[C@@H]2CSCC[C@H]2C1)[C@@H]1C[C@@H]2CCCS[C@H]2CCN1 | 3.7 |
| O=C(N[C@@H]1CC[C@@H]2CSCC[C@@H]2C1)[C@@H]1C[C@@H]2CCCS[C@H]2CCN1 | 0.0 |

### C6H16N2O2 (±0.5 kcal/mol)

| isomer | relative enthalpy (kcal/mol) |
| --- | --- |
| CN(C)COCOCCN | 21.7 |
| COC[C@@](N)(O)CN(C)C | 11.5 |
| CO[C@@](O)(CN)CN(C)C | 8.9 |
| COCC[C@@](N)(O)N(C)C | 8.8 |
| CO[C@@](O)(CCN)N(C)C | 6.3 |
| CN(C)[C@@](N)(O)CCCO | 0.2 |
| CN(C)C[C@@](N)(O)CCO | 0.0 |

### C5H9NO4 (±0.2 kcal/mol)

| isomer | relative enthalpy (kcal/mol) |
| --- | --- |
| COC(=O)C/C(CO)=N\O | 0.4 |
| COC(=O)C/C(CO)=N/O | 0.0 |